**Hydrolysis of the C(=O)-O bond with O by substituent, computed (gas phase, 298.15 K, from a machine-learned potential, ±0.6 kcal/mol)**

substituent: molecule | product | reaction enthalpy (kcal/mol)
hydroxy: CC(C)(C)C(O)C(=O)OCO | CC(C)(C)C(O)C(=O)O + OCO | 3.8
aminomethyl: CC(C)(C)C(O)C(=O)OCCN | CC(C)(C)C(O)C(=O)O + NCCO | 3.6
methylthio: CSCOC(=O)C(O)C(C)(C)C | CC(C)(C)C(O)C(=O)O + CSCO | 2.3
cyano: CC(C)(C)C(O)C(=O)OCC#N | CC(C)(C)C(O)C(=O)O + N#CCO | 2.5
mercapto: CC(C)(C)C(O)C(=O)OCS | CC(C)(C)C(O)C(=O)O + OCS | 3.9